Tautomers (computed, gas phase, 298.15 K, from a machine-learned potential, ±2 kJ/mol)

tautomer A: tautomer B | ΔH (A to B) (kJ/mol) | ΔG (A to B) (kJ/mol)
CC(=O)N=C1CC=C(c2ccccc2)N1: CC(=O)Nc1ccc(-c2ccccc2)[nH]1 | -41 | -43
CC(O)=Nc1ccc(-c2ccccc2)[nH]1: CC(=O)Nc1ccc(-c2ccccc2)[nH]1 | -46 | -49
CC(O)=NC1=NC(c2ccccc2)=CC1: CC(=O)Nc1ccc(-c2ccccc2)[nH]1 | -57 | -60
C=C(O)N=C1CC=C(c2ccccc2)N1: CC(=O)Nc1ccc(-c2ccccc2)[nH]1 | -132 | -136
CC(O)=Nc1ccc(C#N)[nH]1: CC(=O)Nc1ccc(C#N)[nH]1 | -47 | -49
CC(O)=NC1=NC(C#N)=CC1: CC(=O)Nc1ccc(C#N)[nH]1 | -70 | -73
C=C(O)NC1=NC(C#N)=CC1: CC(=O)Nc1ccc(C#N)[nH]1 | -134 | -137
CC(=O)N=C1CC=C(C#N)N1: CC(=O)Nc1ccc(C#N)[nH]1 | -61 | -62
C=C(O)Nc1ccc(C)[nH]1: CC(=O)Nc1ccc(C)[nH]1 | -111 | -111
CC1=CCC(N=C(C)O)=N1: CC(=O)Nc1ccc(C)[nH]1 | -51 | -55
CC(=O)NC1=NC(C)=CC1: CC(=O)Nc1ccc(C)[nH]1 | -30 | -31
CC(O)=Nc1ccc(C)[nH]1: CC(=O)Nc1ccc(C)[nH]1 | -44 | -47
CC(O)=Nc1ccc(CN)[nH]1: CC(=O)Nc1ccc(CN)[nH]1 | -41 | -44
C=C(O)NC1=NC(CN)=CC1: CC(=O)Nc1ccc(CN)[nH]1 | -115 | -119
C=C(O)N=C1CC=C(CN)N1: CC(=O)Nc1ccc(CN)[nH]1 | -127 | -131
CC(=O)N=C1CC=C(CN)N1: CC(=O)Nc1ccc(CN)[nH]1 | -36 | -38